## Isomers, computed (isolated molecules, 298.15 K)

### C12H16O3 (±1 kJ/mol)

isomer: relative enthalpy (kJ/mol)
Cc1ccc([C@H](O)[C@H](O)C[C@H]2CO2)cc1: 0
Cc1ccc([C@H](O)[C@@H](O)C[C@@H]2CO2)cc1: 2
Cc1ccc([C@H](O)[C@@H](O)C[C@H]2CO2)cc1: 4
Cc1ccc([C@H](O)[C@H](O)C[C@@H]2CO2)cc1: 6

### C15H21N3 (±1.2 kJ/mol)

CC(C)(C)[C@H]1CCN[C@@H](C#Cc2cnccn2)C1: 0
CC(C)(C)[C@H]1CCN[C@H](C#Cc2cnccn2)C1: 24

### C9H13N3O3 (±3 kJ/mol)

CCOc1ccnnc1C(=O)[C@H](N)OC: 0
NC[C@](N)(O)Cc1ccc([N+](=O)[O-])cc1: 19
N#C[C@H]1CCC[C@@](C=O)([N+](=O)[O-])C[C@H]1N: 91

### C11H13NO (±1 kJ/mol)

C=C(C)C/C(O)=C/c1ccncc1: 0
C=C(C)C/C(O)=C\c1ccncc1: 9

### C7H5F3O2 (±2 kJ/mol)

Oc1cccc(C(F)(F)F)c1O: 0
CC(=O)c1cocc1C(F)(F)F: 77
FC(F)(F)c1ccc([C@H]2CO2)o1: 201
C#CCC(=O)CC(=O)C(F)(F)F: 227
C#CC(=O)CCC(=O)C(F)(F)F: 228

### C5H9NO6S (±2 kJ/mol)

CS(=O)(=O)COC(=O)NCC(=O)O: 0
COC(=O)CS(=O)(=O)NCC(=O)O: 26

### C11H15ClO (±2 kJ/mol)

Cc1ccc([C@H](Cl)CCCO)cc1: 0
OCCC[C@H](Cl)Cc1ccccc1: 5
COc1ccc(CC[C@H](C)Cl)cc1: 20
CC(C)(C)c1cccc(Cl)c1CO: 23

### C10H14O2 (±0.9 kJ/mol)

C=CCCOC(=O)/C=C/C1CC1: 0
C=CCCOC(=O)/C=C\C1CC1: 3